# Conformers, calculated (gas phase, atoms numbered as in the SMILES, hydrogens last, from a machine-learned potential, ±0.004 eV)

## CN(C)[C@H]1CC[C@H](Cl)C1

conformer,shape,energy above the lowest (eV)
1,C1-N2-C4-C5 -174°,0.000
2,C1-N2-C4-C5 -62°,0.065

## CN(C)[C@H]1CC[C@@H](Cl)C1

conformer,shape,energy above the lowest (eV)
1,C1-N2-C4-C5 65°,0.000
2,C1-N2-C4-C5 -54°,0.043
3,C1-N2-C4-C5 -60°,0.054
4,C1-N2-C4-C5 75°,0.063